# Deprotonation enthalpy by substituent, calculated (isolated molecules, 298.15 K, machine-learned potential, ±0.02 eV)

substituent,molecule,product,deprotonation enthalpy (eV)
carboxy,CC(=O)C1CC(=O)N(C(=O)O)C1,CC(=O)C1[CH-]C(=O)N(C(=O)O)C1,14.752
cyano,CC(=O)C1CC(=O)N(C#N)C1,CC(=O)C1[CH-]C(=O)N(C#N)C1,14.973
fluoro,CC(=O)C1CC(=O)N(F)C1,CC(=O)C1[CH-]C(=O)N(F)C1,15.166
bromo,CC(=O)C1CC(=O)N(Br)C1,CC(=O)C1[CH-]C(=O)N(Br)C1,15.298
hydroxy,CC(=O)C1CC(=O)N(O)C1,CC(=O)C1[CH-]C(=O)N(O)C1,15.328
mercapto,CC(=O)C1CC(=O)N(S)C1,CC(=O)C1[CH-]C(=O)N(S)C1,15.485
ethynyl,C#CN1CC(C(C)=O)CC1=O,C#CN1CC(C(C)=O)[CH-]C1=O,15.513
methyl,CC(=O)C1CC(=O)N(C)C1,CC(=O)C1[CH-]C(=O)N(C)C1,15.811